# Calculated tautomeric equilibria (isolated molecules, 298.15 K, from a machine-learned potential, ±3 kJ/mol)

| tautomer A | tautomer B | ΔH (A to B) (kJ/mol) | ΔG (A to B) (kJ/mol) | B at equilibrium (%) |
| --- | --- | --- | --- | --- |
| CC(=O)OC1CC(C(C)C)CCC1=O | CC(=O)OC1CC(C(C)C)CC=C1O | 29 | 30 | <1 |
| CC(=O)OC1CC(C(C)C)CCC1=O | C=C(O)OC1CC(C(C)C)CC=C1O | 152 | 155 | <1 |
| CC(=O)OC1CC(C(C)C)CCC1=O | CC(=O)OC1=C(O)CCC(C(C)C)C1 | 39 | 37 | <1 |
| CC(=O)OC1CC(C(C)C)CCC1=O | C=C(O)OC1=C(O)CCC(C(C)C)C1 | 140 | 141 | <1 |